Proton affinities, computed (gas phase, 298.15 K, machine-learned potential, ±0.5 kcal/mol):

C=CCSCCl

ion formed: atom | proton affinity (kcal/mol)
- C=CC[SH+]CCl: S | 192.7

CC(=O)CNC(=O)C(C)CC1CC1

- CC(=O)CNC(=[OH+])C(C)CC1CC1: O | 219.6

C=NC(=O)CNC(C)=O

- C=[NH+]C(=O)CNC(C)=O: N | 217.6
- C=NC(=O)CNC(C)=[OH+]: O | 215.9

COC(C)CCl

- C[OH+]C(C)CCl: O | 196.8

CSCNC(=O)C(N)C1CC1

- CSCNC(=O)C([NH3+])C1CC1: N | 222.9
- CSCNC(=[OH+])C(N)C1CC1: O | 220.9
- C[SH+]CNC(=O)C(N)C1CC1: S | 207.4

O=[N+]([O-])CC(O)CC1CC1

- O=[N+]([O-])CC([OH2+])CC1CC1: O | 196.4

C=COC(C=Cc1ccc([N+](=O)[O-])cc1)B(O)O

- C=C[OH+]C(C=Cc1ccc([N+](=O)[O-])cc1)B(O)O: O | 191.2
- C=COC(C=Cc1ccc([N+](=O)[O-])cc1)B(O)[OH2+]: O | 181.9

OCNCF

- OC[NH2+]CF: N | 202.6

C=CCC=NCCO

- C=CCC=[NH+]CCO: N | 229.2

O=CCN=CCc1ccccc1

- O=CC[NH+]=CCc1ccccc1: N | 226.9

CN(C)C1COC(O)C1

- C[NH+](C)C1COC(O)C1: N | 233.0
- CN(C)C1C[OH+]C(O)C1: O | 199.6

OB(O)n1cccn1

- OB(O)n1ccc[nH+]1: N | 218.2